## Enthalpies of homolysis (computed, gas phase, 298.15 K, some bonds left out, machine-learned potential, ±2 kJ/mol)

### O=C(NCO)C(CBr)[N+](=O)[O-]

bond	radicals formed	enthalpy of homolysis (kJ/mol)
C-N	O=[C]C(CBr)[N+](=O)[O-] + [NH]CO	425
C-N	[NH]C(=O)C(CBr)[N+](=O)[O-] + [CH2]O	423
C-O	[CH2]NC(=O)C(CBr)[N+](=O)[O-] + hydroxyl radical ([OH])	386
C-C	O=[C]NCO + O=[N+]([O-])[CH]CBr	346
C-C	O=C([CH][N+](=O)[O-])NCO + [CH2]Br	355
C-Br	[CH2]C(C(=O)NCO)[N+](=O)[O-] + bromine atom ([Br])	293
N-H	O=C([N]CO)C(CBr)[N+](=O)[O-] + hydrogen atom ([H])	469
C-H	O=C(N[CH]O)C(CBr)[N+](=O)[O-] + hydrogen atom ([H])	390
O-H	[O]CNC(=O)C(CBr)[N+](=O)[O-] + hydrogen atom ([H])	451
C-H	O=C(NCO)[C](CBr)[N+](=O)[O-] + hydrogen atom ([H])	386
C-H	O=C(NCO)C([CH]Br)[N+](=O)[O-] + hydrogen atom ([H])	416

### CN(C)C1COC(C(C)(C)C)C1

bond	radicals formed	enthalpy of homolysis (kJ/mol)
C-N	methyl radical ([CH3]) + C[N]C1COC(C(C)(C)C)C1	328
C-N	C[N]C + CC(C)(C)C1C[CH]CO1	326
C-C	CN(C)C1C[CH]OC1 + tert-butyl radical (C[C](C)C)	347
C-C	C[C](C)C1CC(N(C)C)CO1 + methyl radical ([CH3])	369
C-H	[CH2]N(C)C1COC(C(C)(C)C)C1 + hydrogen atom ([H])	390
C-H	CN(C)[C]1COC(C(C)(C)C)C1 + hydrogen atom ([H])	384
C-H	CN(C)C1[CH]OC(C(C)(C)C)C1 + hydrogen atom ([H])	395
C-H	CN(C)C1CO[C](C(C)(C)C)C1 + hydrogen atom ([H])	389
C-H	[CH2]C(C)(C)C1CC(N(C)C)CO1 + hydrogen atom ([H])	427
C-H	CN(C)C1[CH]C(C(C)(C)C)OC1 + hydrogen atom ([H])	413

### C=CC1CC(C)OC1=O

bond	radicals formed	enthalpy of homolysis (kJ/mol)
C-C	vinyl radical ([CH]=C) + CC1C[CH]C(=O)O1	399
C-C	C=CC1C[CH]OC1=O + methyl radical ([CH3])	378
C-H	[CH]=CC1CC(C)OC1=O + hydrogen atom ([H])	464
C-H	C=[C]C1CC(C)OC1=O + hydrogen atom ([H])	455
C-H	C=C[C]1CC(C)OC1=O + hydrogen atom ([H])	335
C-H	C=CC1[CH]C(C)OC1=O + hydrogen atom ([H])	419
C-H	C=CC1C[C](C)OC1=O + hydrogen atom ([H])	402
C-H	[CH2]C1CC(C=C)C(=O)O1 + hydrogen atom ([H])	431

### C=C=CCC(=C)C

bond	radicals formed	enthalpy of homolysis (kJ/mol)
C-C	[CH]=C=C + [CH2]C(=C)C	278
C-C	[CH2]C=C=C + C=[C]C	359
C-C	C=[C]CC=C=C + methyl radical ([CH3])	417
C-H	[CH]=C=CCC(=C)C + hydrogen atom ([H])	377
C-H	C=C=[C]CC(=C)C + hydrogen atom ([H])	369
C-H	C=C=C[CH]C(=C)C + hydrogen atom ([H])	334
C-H	[CH]=C(C)CC=C=C + hydrogen atom ([H])	469
C-H	[CH2]C(=C)CC=C=C + hydrogen atom ([H])	372

### C=CCC=NC(=O)CNC(C)=O

bond	radicals formed	enthalpy of homolysis (kJ/mol)
C-C	vinyl radical ([CH]=C) + [CH2]C=NC(=O)CNC(C)=O	373
C-C	allyl radical ([CH2]C=C) + [CH]=NC(=O)CNC(C)=O	328
C-N	C=CCC=[N] + CC(=O)NC[C]=O	331
C-C	C=CCC=N[C]=O + [CH2]NC(C)=O	279
C-N	[CH2]C(=O)N=CCC=C + CC([NH])=O	384
C-N	C=CCC=NC(=O)C[NH] + acetyl radical (C[C]=O)	408
C-C	C=CCC=NC(=O)CN[C]=O + methyl radical ([CH3])	379
C-H	[CH]=CCC=NC(=O)CNC(C)=O + hydrogen atom ([H])	466
C-H	C=[C]CC=NC(=O)CNC(C)=O + hydrogen atom ([H])	452
C-H	C=C[CH]C=NC(=O)CNC(C)=O + hydrogen atom ([H])	325
C-H	C=CC[C]=NC(=O)CNC(C)=O + hydrogen atom ([H])	416
C-H	C=CCC=NC(=O)[CH]NC(C)=O + hydrogen atom ([H])	343
N-H	C=CCC=NC(=O)C[N]C(C)=O + hydrogen atom ([H])	454
C-H	[CH2]C(=O)NCC(=O)N=CCC=C + hydrogen atom ([H])	414

### CC(=O)C=CC(F)F

bond	radicals formed	enthalpy of homolysis (kJ/mol)
C-C	methyl radical ([CH3]) + O=[C]C=CC(F)F	359
C-C	acetyl radical (C[C]=O) + [CH]=CC(F)F	399
C-C	[CH]=CC(C)=O + F[CH]F	433
C-F	CC(=O)C=C[CH]F + fluorine atom ([F])	420
C-H	[CH2]C(=O)C=CC(F)F + hydrogen atom ([H])	402
C-H	CC(=O)[C]=CC(F)F + hydrogen atom ([H])	467
C-H	CC(=O)C=[C]C(F)F + hydrogen atom ([H])	468
C-H	CC(=O)C=C[C](F)F + hydrogen atom ([H])	355

### CC(=O)C1CCCCC1C(C)=O

bond	radicals formed	enthalpy of homolysis (kJ/mol)
C-C	methyl radical ([CH3]) + CC(=O)C1CCCCC1[C]=O	358
C-C	acetyl radical (C[C]=O) + CC(=O)C1[CH]CCCC1	355
C-H	[CH2]C(=O)C1CCCCC1C(C)=O + hydrogen atom ([H])	403
C-H	CC(=O)[C]1CCCCC1C(C)=O + hydrogen atom ([H])	379
C-H	CC(=O)C1[CH]CCCC1C(C)=O + hydrogen atom ([H])	416
C-H	CC(=O)C1C[CH]CCC1C(C)=O + hydrogen atom ([H])	415

### CC(=O)OC(=N)CC(=O)O

bond	radicals formed	enthalpy of homolysis (kJ/mol)
C-C	methyl radical ([CH3]) + N=C(CC(=O)O)O[C]=O	396
C-O	acetyl radical (C[C]=O) + N=C([O])CC(=O)O	362
C-O	CC([O])=O + N=[C]CC(=O)O	391
C-C	CC(=O)O[C]=N + [CH2]C(=O)O	376
C-C	[CH2]C(=N)OC(C)=O + O=[C]O	358
C-O	CC(=O)OC(=N)C[C]=O + hydroxyl radical ([OH])	463
C-H	[CH2]C(=O)OC(=N)CC(=O)O + hydrogen atom ([H])	412
N-H	CC(=O)OC(=[N])CC(=O)O + hydrogen atom ([H])	422
C-H	CC(=O)OC(=N)[CH]C(=O)O + hydrogen atom ([H])	378
O-H	CC(=O)OC(=N)CC([O])=O + hydrogen atom ([H])	467